# Electron affinities of radicals, calculated (isolated molecules, 298.15 K, ±2 kJ/mol)

| radical | anion | electron affinity (kJ/mol) |
| --- | --- | --- |
| [NH]Cc1ccccn1 | [NH-]Cc1ccccn1 | 102 |
| COC(=O)COC(=O)[C](O)N(C)C | COC(=O)COC(=O)[C-](O)N(C)C | 119 |
| N#CCC[C](O)C#N | N#CCC[C-](O)C#N | 158 |
| N#C[CH]NC(=O)c1cccc(C(N)=O)c1 | N#C[CH-]NC(=O)c1cccc(C(N)=O)c1 | 185 |
| COC(=O)[CH]OC(=O)C(O)N(C)C | COC(=O)[CH-]OC(=O)C(O)N(C)C | 196 |
| C[CH]C(=O)CC(C)=O | C[CH-]C(=O)CC(C)=O | 197 |
| [CH2]C(=O)CC(=O)CC | [CH2-]C(=O)CC(=O)CC | 216 |
| C=COC(=O)[CH]c1ccc(F)cc1 | C=COC(=O)[CH-]c1ccc(F)cc1 | 227 |
| [CH2]C(=O)c1nccc(C#N)n1 | [CH2-]C(=O)c1nccc(C#N)n1 | 232 |
| N#C[CH]CC(O)C#N | N#C[CH-]CC(O)C#N | 232 |
| COC(=O)COC(=O)C([O])N(C)C | COC(=O)COC(=O)C([O-])N(C)C | 257 |
| CCC(=O)[CH]C(C)=O | CCC(=O)[CH-]C(C)=O | 268 |
| N#CCCC([O])C#N | N#CCCC([O-])C#N | 331 |
| N#CCNC(=O)c1cccc(C([NH])=O)c1 | N#CCNC(=O)c1cccc(C([NH-])=O)c1 | 338 |
| N#CC[N]C(=O)c1cccc(C(N)=O)c1 | N#CC[N-]C(=O)c1cccc(C(N)=O)c1 | 374 |